Calculated positions (Å) and forces (eV/Å, ±0.009), one bond to hydrogen stretched or pressed. Atoms in the order of the SMILES, hydrogens last

molecule	bond	relaxed length (Å)	length (Å)	force on H, away from its neighbour (eV/Å)	energy above the relaxed shape (eV)
OB(O)/C=C(\B(O)O)C1CC1	C4–H14	1.09	0.97	6.32	0.36

# OB(O)/C=C(\B(O)O)C1CC1

atom x y z Fx Fy Fz
O1 -0.72 3.37 -0.76 0.00 0.00 -0.01
B2 -0.88 2.22 -0.03 -0.03 -0.08 0.12
O3 -1.80 2.29 0.98 -0.03 0.06 0.01
C4 -0.08 0.93 -0.36 -2.75 -0.28 5.30
C5 0.13 -0.22 0.32 -0.08 -0.07 0.22
B6 -0.42 -0.56 1.77 0.02 -0.02 -0.03
O7 0.08 -1.70 2.34 0.00 -0.01 0.03
O8 -1.32 0.15 2.49 -0.01 0.02 0.00
C9 0.93 -1.32 -0.28 -0.01 0.01 0.00
C10 0.42 -1.98 -1.55 0.01 -0.01 -0.01
C11 1.70 -1.20 -1.57 -0.01 0.03 -0.01
H12 -0.05 3.29 -1.44 0.00 0.02 -0.02
H13 -2.19 3.17 1.06 0.01 -0.03 0.00
H14 0.36 0.99 -1.22 2.91 0.33 -5.60
H15 -0.30 -1.83 3.21 0.00 0.00 0.00
H16 -1.64 0.95 2.05 0.01 -0.01 0.00
H17 1.35 -2.01 0.44 0.00 0.01 0.00
H18 0.47 -3.05 -1.63 0.00 -0.01 0.00
H19 -0.44 -1.51 -2.00 -0.01 0.00 -0.01
H20 2.63 -1.74 -1.63 0.00 0.00 0.00
H21 1.71 -0.25 -2.08 -0.01 0.03 0.01